Calculated bond lengths and angles of C=C/C(=C/C=O)C1CC1 (isolated molecules, atoms numbered as in the SMILES, hydrogens last)

bond	length (Å)
C1=C2	1.339
C2-C3	1.463
C3=C4	1.353
C4-C5	1.465
C5=O6	1.216
C3-C7	1.492
C7-C8	1.504
C8-C9	1.499
C9-C7	1.508
C1-H10	1.080
C1-H11	1.080
C2-H12	1.084
C4-H13	1.084
C5-H14	1.099
C7-H15	1.083
C8-H16	1.079
C8-H17	1.079
C9-H18	1.079
C9-H19	1.080

angle	value (degrees)
C1-C2-C3	125.1
C2-C3-C4	118.1
C2-C3-C7	118.3
C4-C3-C7	123.5
C3-C4-C5	125.4
C4-C5-O6	122.4
C3-C7-C8	121.9
C3-C7-C9	119.5
C8-C7-C9	59.7
C7-C8-C9	60.3
C8-C9-C7	60.0